House of single atoms of Li, Li16, computed

Start (Å):
Li (-3.24, -0.04, 0.13); Li (-1.83, 0.01, 0.04); Li (-0.15, 0.04, 0.03); Li (1.46, -0.04, 0.06); Li (3.06, 0.03, 0.02); Li (3.40, 1.19, 0.02); Li (3.36, 2.73, 0.08); Li (3.29, 4.37, -0.04); Li (2.37, 5.44, 0.12); Li (1.26, 6.56, 0.10); Li (0.17, 7.54, -0.06); Li (-0.99, 6.84, -0.04); Li (-2.09, 5.71, -0.05); Li (-3.18, 4.73, 0.03); Li (-3.39, 3.05, -0.05); Li (-3.40, 1.58, 0.01)

Relaxed: Li16
Energy released: 978 kcal/mol, ±2%

Heated to 2200 K, 1.5 ps at each temperature: Li5, Li3, Li2 and 6 Li

Ladder of single atoms of S and Zn, Zn9S8

Start (Å):
Zn (-0.07, -0.00, -0.02); Zn (-0.03, 1.83, 0.08); Zn (0.00, 3.68, -0.15); Zn (-0.07, 5.60, -0.15); Zn (0.04, 7.29, 0.04); Zn (0.03, 9.13, 0.01); Zn (-0.05, 11.10, -0.01); S (3.83, 0.14, 0.01); S (3.91, 1.82, -0.04); S (3.90, 3.72, 0.04); S (3.95, 5.54, -0.07); S (3.74, 7.40, -0.03); S (3.95, 9.11, -0.03); S (3.84, 10.96, 0.00); Zn (1.92, 2.09, -0.01); S (1.92, 5.84, -0.03); Zn (1.91, 9.27, 0.06)

Relaxed: Zn7S5 and Zn2S3
Energy released: 859 kcal/mol, ±2%

Relaxed positions (Å):
Zn 0.38 2.07 1.83
Zn -1.59 1.07 0.28
Zn 1.02 6.56 0.62
Zn 0.85 4.19 0.76
Zn 1.33 6.63 -2.12
Zn 3.43 7.53 -0.60
Zn 1.19 8.94 0.00
S 0.71 0.15 2.89
S 1.40 -0.39 0.97
S 4.11 2.56 -0.60
S 2.98 4.25 -0.94
S 3.63 11.72 -2.04
S 2.64 11.61 -0.21
S 0.68 11.03 -0.57
Zn 2.52 1.41 0.38
S 3.57 5.60 0.56
Zn 3.89 9.60 -1.56

Heated to 2200 K, 1.5 ps at each temperature: Zn8S8 and Zn